# Reaction enthalpies from bond strengths (computed, isolated molecules, 298.15 K, bond dissociation enthalpies in kJ/mol, ±2 kJ/mol)

CS(=O)(=O)CCCCF + OO -> CS(=O)(=O)CO + OCCCF: ΔH -203.7 kJ/mol
  broken: C-C in CS(=O)(=O)CCCCF 389.6, O-O in OO 209.5
  formed: C-O in CS(=O)(=O)CO 406.3, C-O in OCCCF 396.5